**Calculated bond dissociation enthalpies (gas phase, 298.15 K, from a machine-learned potential, ±0.5 kcal/mol)**

NCNC(=O)C(N)Cl

bond: radicals formed | bond dissociation enthalpy (kcal/mol)
N-H: NC[N]C(=O)C(N)Cl + [H] | 108.5
N-H: [NH]C(Cl)C(=O)NCN + [H] | 105.8
N-H: [NH]CNC(=O)C(N)Cl + [H] | 102.7
C-N: [NH]CN + NC(Cl)[C]=O | 99.9
C-N: [CH2]N + [NH]C(=O)C(N)Cl | 93.7
C-H: N[CH]NC(=O)C(N)Cl + [H] | 93.5
C-H: NCNC(=O)[C](N)Cl + [H] | 84.2
C-N: NCNC(=O)[CH]Cl + [NH2] | 83.1
C-N: [NH2] + [CH2]NC(=O)C(N)Cl | 83.1
C-C: NCN[C]=O + N[CH]Cl | 82.7
C-Cl: N[CH]C(=O)NCN + [Cl] | 73.1

COC1CC(S)CO1

C-H: COC1[CH]C(S)CO1 + [H] | 98.8
C-H: [CH2]OC1CC(S)CO1 + [H] | 97.3
C-H: CO[C]1CC(S)CO1 + [H] | 96.8
C-H: COC1CC(S)[CH]O1 + [H] | 93.1
C-H: COC1C[C](S)CO1 + [H] | 93.0
C-O: C[O] + SC1C[CH]OC1 | 89.6
S-H: COC1CC([S])CO1 + [H] | 87.6
C-O: [CH3] + [O]C1CC(S)CO1 | 84.4
C-S: COC1C[CH]CO1 + [SH] | 72.7

CCc1ccc(C(C)C)o1

C-H: CCc1[c]cc(C(C)C)o1 + [H] | 119.5
C-H: CCc1c[c]c(C(C)C)o1 + [H] | 119.5
C-C: [CH2]C + CC(C)c1cc[c]o1 | 111.4
C-C: CCc1cc[c]o1 + C[CH]C | 110.4
C-H: [CH2]C(C)c1ccc(CC)o1 + [H] | 102.7
C-H: [CH2]Cc1ccc(C(C)C)o1 + [H] | 102.2
C-H: C[CH]c1ccc(C(C)C)o1 + [H] | 84.1
C-H: CCc1ccc([C](C)C)o1 + [H] | 82.6
C-C: [CH3] + [CH2]c1ccc(C(C)C)o1 | 74.0
C-C: C[CH]c1ccc(CC)o1 + [CH3] | 73.9